## Computed enthalpies of homolysis (gas phase, 298.15 K, machine-learned potential, ±1.9 kJ/mol)

### COCCC(=C=O)C(N)=O

bond: radicals formed, enthalpy of homolysis (kJ/mol)
- N-H: COCCC(=C=O)C([NH])=O + [H], 453.1
- C-C: [CH2]COC + NC(=O)[C]=C=O, 407.2
- C-H: [CH2]OCCC(=C=O)C(N)=O + [H], 406.6
- C-N: COCCC([C]=O)=C=O + [NH2], 402.8
- C-H: CO[CH]CC(=C=O)C(N)=O + [H], 399.6
- C-C: COCC[C]=C=O + N[C]=O, 388.7
- C-H: COC[CH]C(=C=O)C(N)=O + [H], 384.1
- C-O: C[O] + [CH2]CC(=C=O)C(N)=O, 369.8
- C-O: [CH3] + NC(=O)C(=C=O)CC[O], 353.5
- C-C: [CH2]OC + [CH2]C(=C=O)C(N)=O, 333.4

### CP(C)CCl

- C-H: [CH2]P(C)CCl + [H], 412.5
- C-H: CP(C)[CH]Cl + [H], 397.9
- C-Cl: [CH2]P(C)C + [Cl], 333.1
- C-P: [CH3] + C[P]CCl, 317.1
- C-P: C[P]C + [CH2]Cl, 301.1

### CCCC=CCC#N

- C-H: CCCC=[C]CC#N + [H], 462.1
- C-H: CCC[C]=CCC#N + [H], 455.7
- C-C: [CH2]C=CCCC + [C]#N, 444.0
- C-C: [CH2]CC + [CH]=CCC#N, 428.0
- C-H: [CH2]CCC=CCC#N + [H], 424.5
- C-H: C[CH]CC=CCC#N + [H], 415.5
- C-C: [CH]=CCCC + [CH2]C#N, 395.1
- C-C: [CH3] + [CH2]CC=CCC#N, 376.5
- C-H: CC[CH]C=CCC#N + [H], 359.1
- C-H: CCCC=C[CH]C#N + [H], 338.5
- C-C: [CH2]C + [CH2]C=CCC#N, 313.1